Computed positions (Å) and forces (eV/Å, ±0.009), distorted molecules. Atoms in the order of the SMILES, hydrogens last

## CC(C)(C)/C=C/C=C/c1ccco1

Energy above the relaxed shape: 6.518 eV

{"atoms": ["C", "C", "C", "C", "C", "C", "C", "C", "C", "C", "C", "C", "O", "H", "H", "H", "H", "H", "H", "H", "H", "H", "H", "H", "H", "H", "H", "H", "H"],
 "positions": [[2.399, 1.437, 1.572], [1.272, 2.109, 1.325], [0.449, 2.754, 2.538], [1.478, 3.299, 0.361], [0.232, 1.326, 0.43], [0.335, 0.04, 0.304], [-0.615, -0.752, -0.538], [-0.45, -2.002, -0.693], [-1.441, -2.883, -1.599], [-1.419, -4.229, -2.063], [-2.481, -4.43, -2.706], [-3.309, -3.107, -2.601], [-2.465, -2.412, -2.023], [2.942, 1.002, 0.703], [2.171, 0.585, 2.386], [2.983, 2.139, 2.334], [0.999, 3.381, 3.098], [0.021, 2.014, 3.166], [-0.615, 3.135, 2.22], [2.195, 2.966, -0.571], [2.142, 4.127, 1.003], [0.735, 3.852, -0.035], [-0.658, 1.757, 0.122], [1.297, -0.629, 0.638], [-1.511, -0.382, -0.884], [0.466, -2.684, -0.543], [-0.557, -4.817, -1.787], [-2.869, -5.227, -3.258], [-4.154, -2.817, -3.173]],
 "forces": [[6.039, -3.8, 5.982], [-9.783, 5.039, -3.928], [-3.311, -2.76, -3.301], [7.582, 0.219, 1.056], [2.209, 0.573, 3.241], [1.647, -4.55, -1.529], [1.918, 2.917, 2.775], [0.099, -8.184, -3.742], [7.433, -2.28, 3.438], [7.423, 1.883, 4.859], [-8.985, 1.962, -3.64], [0.891, -8.379, -2.973], [-4.371, 9.853, 1.089], [-0.142, 0.648, 0.855], [0.486, 1.205, -2.025], [-0.053, -1.303, -2.08], [1.771, 2.566, 1.682], [0.416, -1.353, 0.952], [2.408, 0.277, -0.099], [-1.655, 0.772, 2.234], [-1.324, -1.848, -1.742], [-3.101, 1.197, -0.957], [-1.333, 1.322, -0.633], [-2.49, 1.929, -0.599], [-1.748, 1.423, -0.649], [-1.293, 1.664, 0.485], [-0.254, -0.526, -0.391], [-0.186, -1.27, -0.432], [-0.292, 0.805, 0.07]]}

## C/N=C(\C=O)Cc1ccc(C)cc1

Energy above the relaxed shape: 0.494 eV

{"atoms": ["C", "N", "C", "C", "O", "C", "C", "C", "C", "C", "C", "C", "C", "H", "H", "H", "H", "H", "H", "H", "H", "H", "H", "H", "H", "H"],
 "positions": [[-1.147, -3.528, -1.677], [-0.039, -2.802, -1.139], [-0.097, -2.268, -0.002], [-1.292, -2.289, 0.963], [-1.161, -1.986, 2.118], [1.107, -1.522, 0.523], [0.851, -0.011, 0.436], [0.529, 0.706, 1.537], [0.251, 2.097, 1.389], [0.348, 2.741, 0.157], [0.066, 4.247, 0.02], [0.682, 2.001, -0.963], [0.925, 0.608, -0.86], [-1.7, -4.173, -0.925], [-0.871, -4.174, -2.467], [-1.918, -2.763, -2.111], [-2.23, -2.67, 0.519], [1.297, -1.745, 1.569], [1.946, -1.764, -0.102], [0.408, 0.265, 2.444], [-0.026, 2.704, 2.266], [-0.594, 4.559, 0.789], [-0.319, 4.491, -0.966], [0.989, 4.784, 0.167], [0.757, 2.489, -1.928], [1.209, 0.035, -1.726]],
 "forces": [[-3.067, 0.958, 0.674], [0.434, -0.393, -0.709], [0.142, 0.597, 1.576], [0.638, -0.634, -1.176], [-0.285, 0.153, 0.306], [-0.598, 1.053, 0.011], [0.583, -1.182, -2.582], [-0.559, 3.421, -1.764], [0.172, -0.216, 0.524], [-0.529, 0.86, 0.381], [0.816, -1.376, -0.269], [0.404, -1.738, -0.436], [-0.202, 1.17, 1.541], [0.569, 0.757, -0.737], [0.582, -0.435, -0.792], [1.234, -1.379, 0.671], [-0.077, 0.257, 0.374], [0.033, -0.32, -0.045], [0.375, -0.273, -0.112], [-0.183, -1.226, 2.459], [0.127, -0.464, -0.412], [-0.797, 0.349, 0.55], [-0.117, -0.013, 0.068], [0.369, 0.285, -0.052], [-0.016, -0.059, 0.03], [-0.047, -0.153, -0.077]]}

## C=C[C@@H](C)OC/C=C\F

Energy above the relaxed shape: 0.505 eV

{"atoms": ["C", "C", "C", "C", "O", "C", "C", "C", "F", "H", "H", "H", "H", "H", "H", "H", "H", "H", "H", "H"],
 "positions": [[0.398, -1.715, 1.62], [0.299, -0.364, 1.692], [-0.498, 0.484, 0.673], [-1.445, 1.369, 1.419], [0.438, 1.291, -0.022], [1.207, 0.602, -0.983], [0.369, 0.236, -2.195], [0.055, -0.934, -2.553], [0.484, -2.101, -1.9], [0.969, -2.257, 2.347], [-0.086, -2.243, 0.832], [0.852, 0.183, 2.477], [-0.984, -0.193, -0.002], [-1.951, 1.98, 0.67], [-0.878, 2.108, 2.07], [-2.112, 0.819, 1.986], [1.985, 1.278, -1.29], [1.639, -0.327, -0.541], [-0.044, 1.073, -2.834], [-0.556, -1.262, -3.442]],
 "forces": [[-0.005, 1.882, 0.32], [-0.026, -0.784, -0.367], [1.959, -0.932, 1.871], [1.703, 2.645, -1.057], [-0.193, 0.647, -0.205], [-0.497, -1.12, -0.015], [0.68, 4.625, 0.702], [-1.4, -5.736, -2.028], [-0.364, 1.523, -0.437], [0.163, -0.255, 0.155], [-0.281, -0.419, -0.399], [-0.456, -0.198, -0.486], [-0.523, -0.3, -0.461], [-0.345, 0.016, 0.204], [-0.581, -1.083, -0.664], [-1.353, -1.023, 1.102], [0.366, 0.204, 0.027], [-0.147, 0.678, -0.349], [0.549, -1.041, 0.915], [0.752, 0.669, 1.174]]}

## C#CCCC(=O)C[C@@H](O)[S@@](C)=O

Energy above the relaxed shape: 2.614 eV

{"atoms": ["C", "C", "C", "C", "C", "O", "C", "C", "O", "S", "C", "O", "H", "H", "H", "H", "H", "H", "H", "H", "H", "H", "H", "H"],
 "positions": [[1.422, -0.17, -2.392], [1.858, 0.636, -1.743], [2.336, 1.595, -0.874], [1.181, 2.365, -0.116], [0.346, 1.35, 0.626], [0.723, 0.926, 1.677], [-0.837, 0.95, -0.001], [-1.464, -0.374, 0.815], [-2.69, -0.648, 0.301], [-0.441, -1.677, 0.203], [-0.853, -2.918, 1.478], [-1.004, -2.191, -1.101], [0.974, -1.09, -2.93], [2.958, 2.398, -1.417], [3.027, 1.247, -0.156], [0.434, 2.941, -0.857], [1.504, 3.042, 0.591], [-0.886, 0.787, -1.04], [-1.662, 1.646, 0.282], [-1.384, -0.278, 1.793], [-2.511, -1.256, -0.584], [-0.587, -2.57, 2.47], [-0.52, -3.962, 1.162], [-1.976, -2.92, 1.492]],
 "forces": [[-5.2, -10.105, -7.337], [3.177, 5.387, 4.337], [0.742, 5.139, 0.657], [-2.075, -0.629, -3.106], [2.663, 1.86, -0.841], [0.432, -0.766, 1.817], [-5.244, -2.375, 2.669], [0.662, 1.308, -7.257], [-1.407, -1.729, -2.265], [3.052, -2.237, 0.473], [-1.859, -0.835, -0.955], [-0.834, 0.81, 0.808], [1.073, 2.397, 1.211], [-0.982, -1.099, 0.488], [0.55, -0.844, 0.974], [1.927, -1.236, 1.289], [1.209, 1.488, 1.31], [0.323, -0.132, -1.172], [0.668, 0.1, -0.5], [0.103, 0.484, 4.463], [-0.437, 1.725, 2.556], [0.705, -0.158, -0.056], [-0.071, 1.66, 0.6], [0.824, -0.215, -0.159]]}

## C=CC/C=C\C(=O)Cc1ccncc1

Energy above the relaxed shape: 0.297 eV

{"atoms": ["C", "C", "C", "C", "C", "C", "O", "C", "C", "C", "C", "N", "C", "C", "H", "H", "H", "H", "H", "H", "H", "H", "H", "H", "H", "H", "H"],
 "positions": [[-4.173, 1.274, 1.772], [-3.259, 0.678, 1.046], [-2.985, 0.934, -0.394], [-1.609, 1.512, -0.568], [-0.477, 0.87, -0.815], [-0.382, -0.609, -0.961], [-1.239, -1.426, -0.565], [0.91, -1.111, -1.52], [2.053, -0.95, -0.596], [2.037, -1.647, 0.637], [3.067, -1.451, 1.532], [4.138, -0.621, 1.292], [4.154, -0.029, 0.104], [3.129, -0.103, -0.833], [-4.342, 1.079, 2.811], [-4.782, 2.069, 1.323], [-2.628, -0.076, 1.484], [-3.079, -0.027, -0.948], [-3.754, 1.628, -0.729], [-1.521, 2.578, -0.49], [0.442, 1.401, -0.949], [1.155, -0.558, -2.458], [0.789, -2.187, -1.777], [1.207, -2.271, 0.929], [3.098, -1.937, 2.451], [5.007, 0.639, -0.08], [3.217, 0.406, -1.752]],
 "forces": [[-1.054, 1.386, -0.096], [0.904, -0.92, -0.064], [-0.174, -0.493, -0.411], [-0.757, 0.377, -0.083], [0.01, -1.525, -0.155], [-1.284, -1.006, 1.224], [1.25, 1.602, -0.734], [0.312, -0.615, -2.02], [0.335, -0.111, 1.503], [0.179, 0.572, -0.28], [1.128, 1.541, -1.602], [-0.863, -1.022, 0.021], [0.333, 0.852, 0.339], [-0.233, -1.12, 0.519], [0.049, -0.219, 0.292], [0.116, -0.366, 0.207], [0.142, -0.236, 0.196], [0.09, 0.701, 0.324], [0.167, 0.129, -0.334], [-0.164, 0.475, 0.105], [0.329, 0.298, -0.007], [-0.301, -0.365, 0.509], [-0.024, 0.716, 0.165], [-0.104, -0.143, -0.199], [-0.082, -0.737, 1.436], [-0.342, -0.382, 0.023], [0.036, 0.606, -0.881]]}

## O=C(O)[C@@H](Nc1ccncc1)[C@H]1CO1

Energy above the relaxed shape: 1.793 eV

{"atoms": ["O", "C", "O", "C", "N", "C", "C", "C", "N", "C", "C", "C", "C", "O", "H", "H", "H", "H", "H", "H", "H", "H", "H", "H"],
 "positions": [[1.55, -1.041, 2.81], [1.588, 0.151, 2.172], [2.385, 1.107, 2.686], [0.848, 0.425, 0.991], [0.066, -0.623, 0.544], [-0.266, -0.818, -0.763], [-0.721, -2.189, -1.127], [-1.032, -2.449, -2.504], [-0.875, -1.517, -3.453], [-0.508, -0.263, -3.062], [-0.152, 0.09, -1.743], [0.125, 1.804, 1.279], [-1.306, 1.856, 0.962], [-0.889, 1.685, 2.264], [2.859, 0.729, 3.45], [1.653, 0.732, 0.214], [0.071, -1.416, 1.185], [-0.862, -3.027, -0.434], [-1.467, -3.383, -2.734], [-0.369, 0.469, -3.846], [0.244, 1.134, -1.587], [0.72, 2.593, 1.268], [-1.766, 2.866, 0.738], [-1.834, 1.046, 0.504]],
 "forces": [[-0.067, 5.913, -3.448], [2.049, -7.001, 6.4], [-0.545, -0.245, -0.732], [0.963, 4.021, -2.417], [-0.591, -1.09, 1.026], [-0.654, -4.693, 1.088], [-0.189, 1.33, -1.754], [0.952, 2.174, 3.013], [-0.256, 1.45, -0.17], [0.455, -1.762, 0.228], [0.307, 2.588, -2.209], [-2.938, -5.114, -0.94], [-0.838, 2.377, -1.333], [0.511, 0.025, 1.576], [-0.5, -0.085, -0.422], [-0.983, -0.499, 0.819], [-0.032, 0.246, -0.466], [0.218, 0.76, 0.079], [-0.092, -0.872, -0.622], [-0.163, -0.095, -0.07], [-0.621, -1.269, 0.02], [2.343, 3.539, 0.237], [0.614, -1.161, 0.276], [0.058, -0.535, -0.179]]}